Computed positions (Å) and forces (eV/Å, ±0.009), one bond to hydrogen stretched or pressed. Atoms in the order of the SMILES, hydrogens last

molecule                      bond     relaxed length (Å)  length (Å)  force on H, away from its neighbour (eV/Å)  energy above the relaxed shape (eV)
CC(=O)/C=C\C(=O)Cc1ccc(F)cc1  C10–H23  1.081               1.299       -4.160                                      0.551
C=CC/N=C/C=C/c1ccc(F)cc1      C2–H17   1.084               1.410       -4.639                                      1.024
CC(=O)NCC[C@@H](Br)C(C)=O     N4–H15   1.004               1.105       -3.388                                      0.189

CC(=O)/C=C\C(=O)Cc1ccc(F)cc1:

26
positions, forces
C -3.257 3.155 -0.526 0.026 0.009 -0.017
C -2.345 2.144 0.109 0.021 -0.026 0.018
O -2.767 1.200 0.749 -0.003 0.012 -0.007
C -0.886 2.346 -0.079 -0.033 0.041 -0.027
C 0.016 1.545 0.493 0.019 -0.033 0.019
C -0.303 0.397 1.412 0.007 0.016 -0.038
O -0.152 0.534 2.604 0.001 -0.006 0.031
C -0.624 -0.937 0.774 -0.034 0.000 0.046
C 0.643 -1.516 0.193 -0.206 0.098 -0.147
C 0.851 -1.559 -1.184 -2.647 1.198 -2.268
C 2.037 -2.056 -1.717 -0.125 0.068 -0.154
C 3.011 -2.505 -0.846 -0.021 -0.002 0.040
F 4.159 -2.988 -1.348 -0.034 0.015 -0.002
C 2.842 -2.477 0.528 0.038 -0.016 0.028
C 1.653 -1.977 1.040 0.028 -0.009 -0.079
H -3.099 3.168 -1.605 0.002 -0.002 -0.003
H -3.016 4.151 -0.155 0.003 0.010 0.006
H -4.290 2.916 -0.305 -0.035 -0.013 0.006
H -0.562 3.184 -0.684 -0.002 -0.009 0.008
H 1.074 1.733 0.351 -0.003 0.004 -0.001
H -1.033 -1.579 1.551 0.004 -0.002 0.006
H -1.372 -0.798 -0.004 0.021 -0.002 -0.004
H -0.079 -1.134 -1.985 2.981 -1.354 2.567
H 2.208 -2.099 -2.781 0.011 -0.007 -0.018
H 3.630 -2.839 1.172 -0.011 0.005 -0.011
H 1.505 -1.937 2.111 -0.011 0.006 0.002

C=CC/N=C/C=C/c1ccc(F)cc1:

26
positions, forces
C -1.037 1.829 -4.323 0.154 0.106 -0.431
C 0.260 2.121 -4.377 1.556 0.876 -3.444
C 1.192 2.134 -3.201 0.280 0.123 -0.249
N 0.508 1.881 -1.952 -0.111 0.005 -0.026
C 0.856 0.837 -1.310 0.047 -0.023 -0.040
C 0.230 0.474 -0.053 -0.013 -0.014 0.036
C 0.591 -0.636 0.615 -0.019 0.020 0.009
C 0.033 -1.123 1.875 -0.011 0.020 -0.011
C -0.938 -0.420 2.599 0.010 -0.004 -0.017
C -1.449 -0.924 3.785 -0.014 0.015 0.011
C -0.978 -2.142 4.248 0.015 -0.025 0.006
F -1.471 -2.631 5.396 -0.004 0.002 -0.001
C -0.019 -2.867 3.569 0.008 -0.012 0.008
C 0.482 -2.346 2.382 0.000 -0.009 0.008
H -1.645 1.837 -5.215 -0.011 -0.006 0.019
H -1.516 1.588 -3.385 0.065 0.003 0.059
H 0.854 2.444 -5.614 -1.940 -1.059 4.079
H 1.654 3.124 -3.138 -0.015 -0.033 0.005
H 2.003 1.414 -3.379 -0.001 0.000 0.001
H 1.642 0.167 -1.682 -0.018 0.007 0.007
H -0.546 1.139 0.304 0.012 -0.002 -0.003
H 1.372 -1.253 0.183 0.008 -0.007 -0.007
H -1.300 0.532 2.238 -0.002 0.001 -0.004
H -2.198 -0.392 4.351 0.008 -0.001 -0.006
H 0.323 -3.812 3.965 -0.009 0.020 -0.009
H 1.233 -2.900 1.835 0.003 -0.005 0.002

CC(=O)NCC[C@@H](Br)C(C)=O:

23
positions, forces
C 1.309 2.266 1.017 0.019 0.015 0.004
C 0.228 1.647 0.175 0.176 0.014 -0.011
O -0.896 1.430 0.609 -0.041 -0.012 -0.023
N 0.584 1.309 -1.088 3.098 0.156 -0.779
C -0.304 0.544 -1.938 0.082 -0.053 -0.029
C -0.257 -0.974 -1.744 -0.020 0.029 -0.019
C -0.851 -1.448 -0.433 0.007 -0.013 0.022
Br -1.194 -3.384 -0.547 -0.004 0.000 0.005
C 0.055 -1.302 0.785 0.069 0.018 -0.040
C -0.613 -1.357 2.126 -0.011 -0.015 0.025
O 1.248 -1.136 0.646 -0.060 -0.021 0.014
H 0.863 2.990 1.691 -0.005 0.006 0.010
H 1.765 1.472 1.608 -0.005 -0.003 0.002
H 2.084 2.744 0.420 -0.021 -0.004 0.006
H 1.658 1.343 -1.344 -3.285 -0.140 0.819
H -0.042 0.766 -2.972 -0.008 0.002 -0.007
H -1.313 0.912 -1.763 -0.004 0.011 0.012
H -0.829 -1.419 -2.558 0.002 -0.004 0.000
H 0.768 -1.337 -1.819 0.010 0.004 -0.001
H -1.824 -1.008 -0.234 -0.003 0.002 -0.001
H -1.126 -0.406 2.271 0.001 0.001 0.000
H 0.133 -1.495 2.904 -0.005 0.003 -0.008
H -1.352 -2.155 2.163 0.008 0.007 -0.002